Geometry and vibrations of CC(C)(C)N[C@H](OC(=O)[C@H]1OCCS1)n1nnnc1Cl, C10H16ClN5O3S (calculated, gas phase, Å, at the energy minimum)

Vibrational wavenumbers, cm⁻¹: 8, 21, 26, 48, 60, 69, 76, 102, 130, 154, 186, 200, 229, 241, 246, 265, 284, 288, 300, 340, 345, 358, 384, 415, 449, 475, 508, 510, 560, 564, 608, 685, 692, 716, 720, 737, 746, 791, 815, 828, 885, 933, 935, 948, 956, 964, 985, 998, 1010, 1033, 1054, 1055, 1068, 1091, 1132, 1146, 1178, 1191, 1213, 1217, 1236, 1256, 1262, 1274, 1297, 1303, 1311, 1359, 1378, 1399, 1405, 1406, 1410, 1432, 1448, 1473, 1484, 1488, 1491, 1494, 1503, 1514, 1520, 1527, 1539, 1816, 3033, 3035, 3039, 3069, 3082, 3109, 3111, 3115, 3117, 3117, 3128, 3134, 3137, 3148, 3150, 3529
Zero-point energy: 737.2 kJ/mol
Entropy at 298.15 K (vibrations below 60 cm^-1 counted as 60): 615.0 J/(mol K)
Rotational constants (GHz): 0.456, 0.196, 0.178

36
CC(C)(C)N[C@H](OC(=O)[C@H]1OCCS1)n1nnnc1Cl
C -1.051 -1.135 3.122
C -0.856 -2.048 1.917
C -1.940 -3.118 1.910
C 0.519 -2.719 1.984
N -1.074 -1.274 0.679
C -0.234 -0.185 0.393
O -0.871 0.560 -0.637
C -0.398 1.813 -0.822
O 0.384 2.354 -0.092
C -0.975 2.384 -2.101
O -0.805 3.755 -2.200
C 0.500 4.042 -2.697
C 0.691 3.179 -3.933
S -0.042 1.583 -3.484
N 1.097 -0.553 -0.125
N 1.220 -1.406 -1.158
N 2.483 -1.569 -1.357
N 3.220 -0.847 -0.470
C 2.337 -0.231 0.277
Cl 2.674 0.765 1.596
H -2.016 -0.633 3.067
H -1.018 -1.729 4.035
H -0.266 -0.383 3.201
H -2.926 -2.658 1.870
H -1.871 -3.731 2.808
H -1.828 -3.774 1.046
H 0.558 -3.394 2.839
H 0.715 -3.298 1.081
H 1.321 -1.991 2.109
H -1.138 -1.883 -0.128
H -0.055 0.437 1.264
H -2.033 2.147 -2.174
H 1.248 3.810 -1.940
H 0.515 5.104 -2.924
H 0.173 3.594 -4.793
H 1.743 3.033 -4.164